Computed electron affinities of radicals (gas phase, 298.15 K, ±0.6 kcal/mol)

{"radical": "CC([CH]S(C)=O)OC(=O)Cc1ccc(F)cc1", "anion": "CC([CH-]S(C)=O)OC(=O)Cc1ccc(F)cc1", "electron_affinity_kcal_per_mol": 54.3}
{"radical": "[CH2]S(=O)CC(C)OC(=O)Cc1ccc(F)cc1", "anion": "[CH2-]S(=O)CC(C)OC(=O)Cc1ccc(F)cc1", "electron_affinity_kcal_per_mol": 48.9}
{"radical": "CC(CS(C)=O)OC(=O)[CH]c1ccc(F)cc1", "anion": "CC(CS(C)=O)OC(=O)[CH-]c1ccc(F)cc1", "electron_affinity_kcal_per_mol": 56.7}
{"radical": "CC(C[S])OC(=O)CCCO", "anion": "CC(C[S-])OC(=O)CCCO", "electron_affinity_kcal_per_mol": 62.8}
{"radical": "CC(CS)OC(=O)[CH]CCO", "anion": "CC(CS)OC(=O)[CH-]CCO", "electron_affinity_kcal_per_mol": 53.7}
{"radical": "CC(CS)OC(=O)CCC[O]", "anion": "CC(CS)OC(=O)CCC[O-]", "electron_affinity_kcal_per_mol": 50.8}
{"radical": "CC(C[S])OC(=O)COC(F)(F)F", "anion": "CC(C[S-])OC(=O)COC(F)(F)F", "electron_affinity_kcal_per_mol": 57.4}
{"radical": "CC(CS)OC(=O)[CH]OC(F)(F)F", "anion": "CC(CS)OC(=O)[CH-]OC(F)(F)F", "electron_affinity_kcal_per_mol": 53.1}